## Tautomers, computed (gas phase, 298.15 K, machine-learned potential, ±0.02 eV)

tautomer A	tautomer B	ΔH (A to B) (eV)	ΔG (A to B) (eV)
NC(=O)c1ccncc1Cc1ccccc1	N=C(O)c1ccncc1Cc1ccccc1	0.549	0.559
COC(=O)c1csc(C(C)C)n1	COC(=O)C1=CSC(=C(C)C)N1	0.785	0.720
O=C1C=CCC(c2ccc(C(F)(F)F)cc2)C1	OC1=CC=CC(c2ccc(C(F)(F)F)cc2)C1	0.439	0.454
O=C1C=CCC(c2ccc(C(F)(F)F)cc2)C1	OC1=CC(c2ccc(C(F)(F)F)cc2)CC=C1	0.500	0.505
O=C1C=CCC(c2ccc(C(F)(F)F)cc2)C1	OC1=CC(c2ccc(C(F)(F)F)cc2)C=CC1	0.445	0.444
O=C1C=CCC(c2ccc(C(F)(F)F)cc2)C1	O=C1CC=CC(c2ccc(C(F)(F)F)cc2)C1	0.123	0.115
O=CN1CCC(CO)CC1=O	O=CN1CCC(CO)C=C1O	0.640	0.680
O=C(O)CC(=O)C=CCS	O=C(O)C=C(O)C=CCS	-0.182	-0.144
O=C(O)CC(=O)C=CCS	O=C(C=CCS)C=C(O)O	0.198	0.229
O=CCC(=O)C(O)[N+](=O)[O-]	O=CCC(O)C(=O)[N+](=O)[O-]	0.130	0.151
O=CCC(=O)C(O)[N+](=O)[O-]	O=C(C(O)C=CO)[N+](=O)[O-]	0.483	0.496
O=CCC(=O)C(O)[N+](=O)[O-]	O=CCC(=O)C(O)=[N+]([O-])O	0.318	0.341
O=CCC(=O)C(O)[N+](=O)[O-]	O=C(C=CO)C(O)=[N+]([O-])O	0.283	0.362